Vibrations (computed, isolated molecules, harmonic)

OC[C@@H]1CC[C@@H](F)[C@H](S)C1, C7H13FOS:

Vibrational wavenumbers, cm⁻¹: 84, 90, 139, 185, 219, 233, 248, 275, 293, 332, 341, 401, 444, 486, 534, 650, 776, 813, 861, 875, 898, 950, 977, 990, 1035, 1063, 1069, 1126, 1129, 1133, 1163, 1185, 1195, 1238, 1264, 1282, 1290, 1314, 1341, 1341, 1348, 1391, 1397, 1406, 1416, 1453, 1495, 1500, 1510, 1524, 2714, 2997, 3013, 3038, 3039, 3042, 3043, 3047, 3061, 3088, 3092, 3102, 3866
Zero-point energy: 122.7 kcal/mol
Entropy at 298.15 K (vibrations below 60 cm^-1 counted as 60): 421.8 J/(mol K)
Rotational constants (GHz): 1.702, 0.732, 0.557

OC[C@@H]1CC[C@H](F)[C@@H](S)C1, C7H13FOS:

Vibrational wavenumbers, cm⁻¹: 76, 113, 149, 180, 200, 223, 239, 250, 299, 367, 400, 406, 444, 510, 541, 671, 734, 800, 857, 864, 925, 946, 957, 989, 1004, 1059, 1071, 1098, 1119, 1133, 1158, 1181, 1214, 1234, 1272, 1281, 1302, 1312, 1341, 1348, 1371, 1391, 1396, 1402, 1417, 1459, 1482, 1485, 1505, 1525, 2715, 2992, 3015, 3028, 3035, 3042, 3048, 3070, 3087, 3091, 3098, 3111, 3862
Zero-point energy: 122.8 kcal/mol
Entropy at 298.15 K (vibrations below 60 cm^-1 counted as 60): 420.1 J/(mol K)
Rotational constants (GHz): 1.506, 0.788, 0.634

N#C[C@@](N)(O)C[SiH3], C3H8N2OSi:

Vibrational wavenumbers, cm⁻¹: 95, 125, 177, 199, 209, 267, 351, 376, 424, 490, 538, 543, 590, 640, 753, 799, 848, 895, 955, 957, 977, 992, 1068, 1082, 1232, 1266, 1342, 1381, 1453, 1654, 2245, 2261, 2273, 2285, 3049, 3110, 3505, 3598, 3793
Zero-point energy: 69.8 kcal/mol
Entropy at 298.15 K (vibrations below 60 cm^-1 counted as 60): 378.5 J/(mol K)
Rotational constants (GHz): 4.167, 1.273, 1.216

CS(=O)(=O)CO[SiH2]c1ccncc1, C7H11NO3SSi:

Vibrational wavenumbers, cm⁻¹: 25, 39, 64, 80, 87, 166, 180, 202, 221, 275, 312, 334, 370, 383, 411, 456, 506, 521, 639, 678, 698, 706, 746, 754, 755, 793, 815, 901, 907, 949, 972, 985, 989, 1003, 1006, 1009, 1099, 1106, 1156, 1161, 1194, 1236, 1246, 1272, 1339, 1352, 1356, 1379, 1433, 1458, 1464, 1477, 1522, 1575, 1631, 2273, 2287, 3032, 3064, 3115, 3166, 3171, 3175, 3179, 3183, 3203
Zero-point energy: 111.8 kcal/mol
Entropy at 298.15 K (vibrations below 60 cm^-1 counted as 60): 489.5 J/(mol K)
Rotational constants (GHz): 1.214, 0.386, 0.337